Proton affinities (computed, gas phase, 298.15 K, machine-learned potential, ±0.5 kcal/mol)

**O=P(O)(O)C1CCCC1**

ion formed: atom | proton affinity (kcal/mol)
OP(O)(=[OH+])C1CCCC1: O | 209.6
O=P(O)([OH2+])C1CCCC1: O | 177.2

**O=[N+]([O-])C1CCCC1S**

O=[N+]([O-])C1CCCC1[SH2+]: S | 187.2

**OC1CCCC1C1CC1**

[OH2+]C1CCCC1C1CC1: O | 198.8

**OC1CCCC1F**

[OH2+]C1CCCC1F: O | 189.1

**OCC1CCCC1CO**

OCC1CCCC1C[OH2+]: O | 214.2

**OCC1CCCC1F**

[OH2+]CC1CCCC1F: O | 197.4

**OCC1CCCC1S**

OCC1CCCC1[SH2+]: S | 202.5
[OH2+]CC1CCCC1S: O | 201.3